## Computed bond lengths and angles (gas phase, atoms numbered as in the SMILES, hydrogens last)

### C[C@@]1([P@](CF)CC(F)(F)F)CC[C@@H](N)N(CCO)C1

| bond | length (Å) |
| --- | --- |
| C1-C2 | 1.533 |
| C2-P3 | 1.873 |
| P3-C4 | 1.853 |
| C4-F5 | 1.388 |
| P3-C6 | 1.860 |
| C6-C7 | 1.504 |
| C7-F8 | 1.334 |
| C7-F9 | 1.342 |
| C7-F10 | 1.340 |
| C2-C11 | 1.530 |
| C11-C12 | 1.525 |
| C12-C13 | 1.525 |
| C13-N14 | 1.452 |
| C13-N15 | 1.461 |
| N15-C16 | 1.474 |
| C16-C17 | 1.517 |
| C17-O18 | 1.417 |
| N15-C19 | 1.465 |
| C19-C2 | 1.532 |

| angle | value (degrees) |
| --- | --- |
| C1-C2-P3 | 105.6 |
| C1-C2-C11 | 111.3 |
| C1-C2-C19 | 110.0 |
| P3-C2-C11 | 115.5 |
| P3-C2-C19 | 106.1 |
| C11-C2-C19 | 108.2 |
| C2-P3-C4 | 103.9 |
| C2-P3-C6 | 99.6 |
| C4-P3-C6 | 95.6 |
| P3-C4-F5 | 110.2 |
| P3-C6-C7 | 112.9 |
| C6-C7-F8 | 112.2 |
| C6-C7-F9 | 112.0 |
| C6-C7-F10 | 111.1 |

### C[C@@]1([P@](CF)CC(F)(F)F)CC[C@H](N)N(CCO)C1

| bond | length (Å) |
| --- | --- |
| C1-C2 | 1.534 |
| C2-P3 | 1.870 |
| P3-C4 | 1.842 |
| C4-F5 | 1.398 |
| P3-C6 | 1.854 |
| C6-C7 | 1.503 |
| C7-F8 | 1.340 |
| C7-F9 | 1.343 |
| C7-F10 | 1.336 |
| C2-C11 | 1.537 |
| C11-C12 | 1.528 |
| C12-C13 | 1.526 |
| C13-N14 | 1.464 |
| C13-N15 | 1.466 |
| N15-C16 | 1.463 |
| C16-C17 | 1.518 |
| C17-O18 | 1.414 |
| N15-C19 | 1.459 |
| C19-C2 | 1.535 |

| angle | value (degrees) |
| --- | --- |
| C1-C2-P3 | 105.4 |
| C1-C2-C11 | 110.7 |
| C1-C2-C19 | 109.5 |
| P3-C2-C11 | 115.4 |
| P3-C2-C19 | 106.6 |
| C11-C2-C19 | 109.2 |
| C2-P3-C4 | 105.2 |
| C2-P3-C6 | 100.2 |
| C4-P3-C6 | 99.1 |
| P3-C4-F5 | 116.0 |
| P3-C6-C7 | 112.9 |
| C6-C7-F8 | 111.2 |
| C6-C7-F9 | 111.9 |
| C6-C7-F10 | 112.4 |

### C[C@@]1(S(=O)(=O)[C@@H]2CCCCCOC2)CC[C@H](C(N)=O)[C@@H]1Br

| bond | length (Å) |
| --- | --- |
| C1-C2 | 1.536 |
| C2-S3 | 1.841 |
| S3=O4 | 1.435 |
| S3=O5 | 1.439 |
| S3-C6 | 1.798 |
| C6-C7 | 1.531 |
| C7-C8 | 1.535 |
| C8-C9 | 1.538 |
| C9-C10 | 1.529 |
| C10-C11 | 1.517 |
| C11-O12 | 1.425 |
| O12-C13 | 1.408 |
| C2-C14 | 1.545 |
| C14-C15 | 1.551 |
| C15-C16 | 1.538 |
| C16-C17 | 1.519 |
| C17-N18 | 1.355 |
| C17=O19 | 1.216 |
| C16-C20 | 1.527 |
| C20-Br21 | 1.964 |
| C20-C2 | 1.535 |
| C13-C6 | 1.527 |

| angle | value (degrees) |
| --- | --- |
| C1-C2-S3 | 109.2 |
| C1-C2-C14 | 109.5 |
| C1-C2-C20 | 109.5 |
| S3-C2-C14 | 108.8 |
| S3-C2-C20 | 116.4 |
| C14-C2-C20 | 103.1 |
| C2-S3-O4 | 107.4 |
| C2-S3-O5 | 106.8 |
| C2-S3-C6 | 107.9 |
| O4-S3-O5 | 118.8 |
| O4-S3-C6 | 107.7 |
| O5-S3-C6 | 107.7 |
| S3-C6-C7 | 106.8 |
| S3-C6-C13 | 110.7 |

### C[C@@]1(S(=O)(=O)N(C(N)=O)c2ccnc(/C=N\O)c2)CCCN1

| bond | length (Å) |
| --- | --- |
| C1-C2 | 1.525 |
| C2-S3 | 1.827 |
| S3=O4 | 1.426 |
| S3=O5 | 1.435 |
| S3-N6 | 1.675 |
| N6-C7 | 1.429 |
| C7-N8 | 1.357 |
| C7=O9 | 1.209 |
| N6-C10 | 1.441 |
| C10:C11 | 1.382 |
| C11:C12 | 1.393 |
| C12:N13 | 1.327 |
| N13:C14 | 1.348 |
| C14-C15 | 1.472 |
| C15=N16 | 1.280 |
| N16-O17 | 1.402 |
| C14:C18 | 1.393 |
| C2-C19 | 1.538 |
| C19-C20 | 1.529 |
| C20-C21 | 1.522 |
| C21-N22 | 1.463 |
| N22-C2 | 1.442 |
| C18:C10 | 1.387 |

| angle | value (degrees) |
| --- | --- |
| C1-C2-S3 | 104.9 |
| C1-C2-C19 | 113.3 |
| C1-C2-N22 | 114.9 |
| S3-C2-C19 | 111.8 |
| S3-C2-N22 | 106.5 |
| C19-C2-N22 | 105.3 |
| C2-S3-O4 | 107.3 |
| C2-S3-O5 | 108.8 |
| C2-S3-N6 | 106.3 |
| O4-S3-O5 | 119.5 |
| O4-S3-N6 | 106.4 |
| O5-S3-N6 | 107.8 |
| S3-N6-C7 | 127.0 |
| S3-N6-C10 | 117.7 |

### CC1(S(=O)(=O)Nc2cnncn2)CCCCCC1

| bond | length (Å) |
| --- | --- |
| C1-C2 | 1.526 |
| C2-S3 | 1.805 |
| S3=O4 | 1.426 |
| S3=O5 | 1.427 |
| S3-N6 | 1.656 |
| N6-C7 | 1.382 |
| C7:C8 | 1.410 |
| C8:N9 | 1.320 |
| N9:N10 | 1.339 |
| N10:C11 | 1.323 |
| C11:N12 | 1.338 |
| C2-C13 | 1.535 |
| C13-C14 | 1.533 |
| C14-C15 | 1.527 |
| C15-C16 | 1.523 |
| C16-C17 | 1.527 |
| C17-C18 | 1.530 |
| C18-C2 | 1.543 |
| N12:C7 | 1.321 |

| angle | value (degrees) |
| --- | --- |
| C1-C2-S3 | 108.0 |
| C1-C2-C13 | 110.9 |
| C1-C2-C18 | 109.1 |
| S3-C2-C13 | 108.1 |
| S3-C2-C18 | 105.8 |
| C13-C2-C18 | 114.7 |
| C2-S3-O4 | 108.8 |
| C2-S3-O5 | 108.8 |
| C2-S3-N6 | 105.2 |
| O4-S3-O5 | 121.2 |
| O4-S3-N6 | 104.2 |
| O5-S3-N6 | 107.4 |
| S3-N6-C7 | 130.7 |
| N6-C7-C8 | 125.2 |

### C[C@@]1(S(C)(=O)=O)C[C@@H](C(=O)Oc2ccnnc2)N[C@H](S(N)(=O)=O)C1

| bond | length (Å) |
| --- | --- |
| C1-C2 | 1.532 |
| C2-S3 | 1.813 |
| S3-C4 | 1.770 |
| S3=O5 | 1.435 |
| S3=O6 | 1.436 |
| C2-C7 | 1.531 |
| C7-C8 | 1.531 |
| C8-C9 | 1.525 |
| C9=O10 | 1.198 |
| C9-O11 | 1.363 |
| O11-C12 | 1.382 |
| C12:C13 | 1.373 |
| C13:C14 | 1.394 |
| C14:N15 | 1.329 |
| N15:N16 | 1.332 |
| N16:C17 | 1.328 |
| C8-N18 | 1.448 |
| N18-C19 | 1.451 |
| C19-S20 | 1.796 |
| S20-N21 | 1.640 |
| S20=O22 | 1.430 |
| S20=O23 | 1.427 |
| C19-C24 | 1.520 |
| C24-C2 | 1.531 |
| C17:C12 | 1.392 |

| angle | value (degrees) |
| --- | --- |
| C1-C2-S3 | 103.7 |
| C1-C2-C7 | 112.7 |
| C1-C2-C24 | 111.8 |
| S3-C2-C7 | 108.9 |
| S3-C2-C24 | 109.3 |
| C7-C2-C24 | 110.2 |
| C2-S3-C4 | 107.3 |
| C2-S3-O5 | 107.4 |
| C2-S3-O6 | 107.0 |
| C4-S3-O5 | 107.0 |
| C4-S3-O6 | 107.5 |
| O5-S3-O6 | 120.1 |
| C2-C7-C8 | 112.0 |
| C7-C8-C9 | 113.8 |